Calculated electron affinities of radicals (gas phase, 298.15 K, from a machine-learned potential, ±2 kJ/mol):

radical	anion	electron affinity (kJ/mol)
CCN1CC([NH])CC1=O	CCN1CC([NH-])CC1=O	129
C=CC[N]CO	C=CC[N-]CO	136
CNC1=C(C)N=C[N]1	CNc1[n-]cnc1C	164
CCN1CC(N)[CH]C1=O	CCN1CC(N)[CH-]C1=O	165
COC(=O)[CH]SCCc1ccccc1	COC(=O)[CH-]SCCc1ccccc1	181
NC(=O)[CH]OC(=O)C(N)Br	NC(=O)[CH-]OC(=O)C(N)Br	186
C=CCS[CH]C(C)=O	C=CCS[CH-]C(C)=O	188
C=CCNC[O]	C=CCNC[O-]	202
[CH2]C(=O)CSCC=C	C=CCSCC([CH2-])=O	212
O=C[CH]NS(=O)(=O)CCl	O=C[CH-]NS(=O)(=O)CCl	244
O=CCNS(=O)(=O)[CH]Cl	O=CCNS(=O)(=O)[CH-]Cl	246
[CH2]S(=O)(=O)OCBr	[CH2-]S(=O)(=O)OCBr	287
C#CNC(F)(C#N)c1nncn1CC([CH2])=O	C#CNC(F)(C#N)c1nncn1CC([CH2-])=O	290
[C]#CNC(F)(C#N)c1nncn1CC(C)=O	[C-]#CNC(F)(C#N)c1nncn1CC(C)=O	326
C#CNC(F)(C#N)c1nncn1[CH]C(C)=O	C#CNC(F)(C#N)c1nncn1[CH-]C(C)=O	329
FC1=Nc2ccc(F)cc2[N]1	Fc1ccc2nc(F)[n-]c2c1	335
[NH]C(=O)COC(=O)C(N)Br	[NH-]C(=O)COC(=O)C(N)Br	340
C#C[N]C(F)(C#N)c1nncn1CC(C)=O	C#C[N-]C(F)(C#N)c1nncn1CC(C)=O	342
O=CC[N]S(=O)(=O)CCl	O=CC[N-]S(=O)(=O)CCl	356